Heats of reaction, calculated (gas phase, 298.15 K, ±3 kJ/mol)

reaction: reaction enthalpy (kJ/mol), ΔG (kJ/mol)
CN=C(C(N)=O)C(Cl)C(N)=O + Cl (hydrogen chloride) = CN=C(CC(N)=O)C(N)=O + ClCl (chlorine): 93, 88
CC(N)=O (acetamide) + CN=C(C)C(N)=O = CN=C(CC(N)=O)C(N)=O + C (methane): -23, -4
CN=C(CC(N)=O)C(=O)O + N (ammonia) = CN=C(CC(N)=O)C(N)=O + O (water): -16, -17
CNC(CC(N)=O)C(N)=O = CN=C(CC(N)=O)C(N)=O + [H][H] (hydrogen): 85, 46
CC(=O)C(O)CC(O)C(C)=O = CC(=O)C=CC(O)C(C)=O + O (water): 59, 3
CC(=O)CC(Br)C(O)C(C)=O = CC(=O)C=CC(O)C(C)=O + Br (hydrogen bromide): 74, 27
CC(=O)C=CC(O)C(C)=NO + O (water) = CC(=O)C=CC(O)C(C)=O + NO (hydroxylamine): 39, 33
CC(=O)C=CC(O)C(C)(O)C#N = CC(=O)C=CC(O)C(C)=O + C#N (hydrogen cyanide): 42, -6
C=CC(CO)SC(Br)CBr = C=CSC(C=C)CO + BrBr (bromine): 108, 59
C=CSC(C)C=C + CO (methanol) = C=CSC(C=C)CO + C (methane): -26, -15
C=CSC(CC)CO = C=CSC(C=C)CO + [H][H] (hydrogen): 125, 90
C=CSC(=C)C=C + O (water) = C=CSC(C=C)CO: -25, 23
N (ammonia) + O=C(O)C1CC(=O)N([N+](=O)[O-])C1 = NC(=O)C1CC(=O)N([N+](=O)[O-])C1 + O (water): -8, -9
NC(=O)C1(Cl)CC(=O)N([N+](=O)[O-])C1 + Cl (hydrogen chloride) = NC(=O)C1CC(=O)N([N+](=O)[O-])C1 + ClCl (chlorine): 121, 116
NC(=O)C1CC(=O)N([N+](=O)[O-])C1Cl + Cl (hydrogen chloride) = NC(=O)C1CC(=O)N([N+](=O)[O-])C1 + ClCl (chlorine): 118, 115
CC1CC(=O)N([N+](=O)[O-])C1 + NC=O (formamide) = NC(=O)C1CC(=O)N([N+](=O)[O-])C1 + C (methane): -27, -19